Relaxed molecules: calculated positions (Å); atoms in no particular order

atom	x (Å)	y (Å)	z (Å)
C1	-0.346	-0.526	1.389
C2	1.857	-2.030	-0.409
C3	1.924	-1.263	0.885
H4	4.051	-1.825	1.157
H5	1.360	-2.991	-0.349
H6	2.876	-0.636	-1.615
C7	-0.524	0.216	0.287
H8	0.220	0.211	-0.503
H9	-3.707	2.651	-0.734
C10	-2.530	0.884	-1.261
H11	-0.644	2.687	-0.880
H12	-2.755	2.935	-2.202
H13	-1.859	0.601	-2.073
C14	3.093	-1.784	1.701
H15	0.912	-1.535	2.641
H16	-2.416	0.962	0.908
C17	-1.564	2.544	-0.313
C18	2.397	-1.604	-1.549
H19	-3.387	0.213	-1.258
H20	2.177	-0.215	0.648
C21	-2.781	2.406	-1.253
C22	-1.733	1.048	0.059
N23	0.726	-1.362	1.665
H24	2.362	-2.205	-2.446
O25	3.003	-2.126	2.853
H26	-1.108	-0.536	2.159
H27	-1.604	3.276	0.491

Bonds of each atom but hydrogen, with their lengths:
C1: C7 1.340, N23 1.387, H26 1.083
C2: C3 1.506, H5 1.084, C18 1.331
C3: C2 1.506, C14 1.518, H20 1.104, N23 1.433
C7: C1 1.340, H8 1.085, C22 1.485
C10: H13 1.091, H19 1.088, C21 1.543, C22 1.551
C14: C3 1.518, H4 1.102, O25 1.205
C17: H11 1.090, C21 1.544, C22 1.551, H27 1.088
C18: C2 1.331, H6 1.082, H24 1.080
C21: H9 1.089, C10 1.543, H12 1.087, C17 1.544
C22: C7 1.485, C10 1.551, H16 1.093, C17 1.551
N23: C1 1.387, C3 1.433, H15 1.009
O25: C14 1.205

Double bonds: C1=C7, C2=C18, C14=O25

SMILES: C=C[C@H](C=O)N/C=C/C1CCC1

Atoms in the order of the SMILES: C18, C2, C3, C14, O25, N23, C1, C7, C22, C10, C21, C17

---

atom	x (Å)	y (Å)	z (Å)
C1	0.825	-1.376	0.931
H2	-1.023	-0.712	0.031
H3	-0.285	-2.126	-0.727
H4	0.203	1.878	2.610
O5	0.583	-0.315	-1.194
H6	1.720	-1.924	0.637
H7	0.337	0.566	-2.994
H8	0.509	2.354	0.104
H9	0.282	-1.977	1.661
H10	-1.156	0.423	-2.040
O11	-1.440	1.839	0.061
H12	-0.889	0.546	2.197
C13	-0.065	-1.152	-0.272
C14	-0.028	1.120	1.859
S15	1.463	0.114	1.737
C16	-0.228	-0.077	-2.326
H17	-0.465	-1.013	-2.841
C18	-0.343	1.829	0.566

Bonds of each atom but hydrogen, with their lengths:
C1: H6 1.090, H9 1.090, C13 1.513, S15 1.810
O5: C13 1.404, C16 1.413
O11: C18 1.208
C13: C1 1.513, H2 1.097, H3 1.097, O5 1.404
C14: H4 1.092, H12 1.089, S15 1.803, C18 1.508
S15: C1 1.810, C14 1.803
C16: O5 1.413, H7 1.086, H10 1.092, H17 1.094
C18: H8 1.102, O11 1.208, C14 1.508

Double bond: O11=C18

SMILES: COCCSCC=O

Atoms in the order of the SMILES: C16, O5, C13, C1, S15, C14, C18, O11